Enthalpies of homolysis, calculated (gas phase, 298.15 K, machine-learned potential, ±0.5 kcal/mol)

OB(O)C(Cl)CCOC(F)(F)F

bond	radicals formed	enthalpy of homolysis (kcal/mol)
B-O	[OH] + O[B]C(Cl)CCOC(F)(F)F	152.6
C-B	O[B]O + FC(F)(F)OCC[CH]Cl	102.6
C-Cl	OB(O)[CH]CCOC(F)(F)F + [Cl]	81.0
C-C	OB(O)[CH]Cl + [CH2]COC(F)(F)F	83.8
C-C	[CH2]C(Cl)B(O)O + [CH2]OC(F)(F)F	92.1
C-O	[CH2]CC(Cl)B(O)O + [O]C(F)(F)F	100.3
C-O	[O]CCC(Cl)B(O)O + F[C](F)F	105.7
C-F	OB(O)C(Cl)CCO[C](F)F + [F]	128.4
O-H	[O]B(O)C(Cl)CCOC(F)(F)F + [H]	118.6
C-H	OB(O)[C](Cl)CCOC(F)(F)F + [H]	91.1
C-H	OB(O)C(Cl)[CH]COC(F)(F)F + [H]	101.1
C-H	OB(O)C(Cl)C[CH]OC(F)(F)F + [H]	100.0

CN(C)c1cccc(NC(=O)CC(N)=O)c1

bond	radicals formed	enthalpy of homolysis (kcal/mol)
C-N	[CH3] + C[N]c1cccc(NC(=O)CC(N)=O)c1	69.9
C-N	C[N]C + NC(=O)CC(=O)Nc1c[c]ccc1	94.9
C-N	CN(C)c1c[c]ccc1 + [NH]C(=O)CC(N)=O	113.1
C-N	CN(C)c1cccc([NH])c1 + NC(=O)C[C]=O	87.1
C-C	CN(C)c1cccc(N[C]=O)c1 + [CH2]C(N)=O	86.2
C-C	[CH2]C(=O)Nc1cccc(N(C)C)c1 + N[C]=O	85.6
C-N	CN(C)c1cccc(NC(=O)C[C]=O)c1 + [NH2]	101.6
C-H	[CH2]N(C)c1cccc(NC(=O)CC(N)=O)c1 + [H]	89.9
C-H	CN(C)c1[c]ccc(NC(=O)CC(N)=O)c1 + [H]	111.9
C-H	CN(C)c1c[c]cc(NC(=O)CC(N)=O)c1 + [H]	112.4
C-H	CN(C)c1cc[c]c(NC(=O)CC(N)=O)c1 + [H]	114.7
N-H	CN(C)c1cccc([N]C(=O)CC(N)=O)c1 + [H]	97.2
C-H	CN(C)c1cccc(NC(=O)[CH]C(N)=O)c1 + [H]	92.2
N-H	CN(C)c1cccc(NC(=O)CC([NH])=O)c1 + [H]	114.3
C-H	CN(C)c1[c]c(NC(=O)CC(N)=O)ccc1 + [H]	111.3

O=[N+]([O-])C1CCNCC1

bond	radicals formed	enthalpy of homolysis (kcal/mol)
C-H	O=[N+]([O-])[C]1CCNCC1 + [H]	93.7
C-H	O=[N+]([O-])C1[CH]CNCC1 + [H]	101.1
C-H	O=[N+]([O-])C1C[CH]NCC1 + [H]	91.9
N-H	O=[N+]([O-])C1CC[N]CC1 + [H]	96.4
C-N	O=[N+][O-] + [CH]1CCNCC1	62.8

CC(=O)C1CC(=O)N(Cc2ccccc2)C1

bond	radicals formed	enthalpy of homolysis (kcal/mol)
C-C	[CH3] + O=[C]C1CC(=O)N(Cc2ccccc2)C1	85.1
C-C	C[C]=O + O=C1C[CH]CN1Cc1ccccc1	80.6
C-N	CC(=O)C1C[N]C(=O)C1 + [CH2]c1ccccc1	83.3
C-C	[CH2]N1CC(C(C)=O)CC1=O + [c]1ccccc1	96.2
C-H	[CH2]C(=O)C1CC(=O)N(Cc2ccccc2)C1 + [H]	96.1
C-H	CC(=O)[C]1CC(=O)N(Cc2ccccc2)C1 + [H]	87.8
C-H	CC(=O)C1[CH]C(=O)N(Cc2ccccc2)C1 + [H]	94.7
C-H	CC(=O)C1CC(=O)N([CH]c2ccccc2)C1 + [H]	85.8
C-H	CC(=O)C1CC(=O)N(Cc2[c]cccc2)C1 + [H]	112.4
C-H	CC(=O)C1CC(=O)N(Cc2c[c]ccc2)C1 + [H]	112.6
C-H	CC(=O)C1CC(=O)N(Cc2cc[c]cc2)C1 + [H]	112.9
C-H	CC(=O)C1[CH]N(Cc2ccccc2)C(=O)C1 + [H]	91.6

NCCNC(=O)C(N)F

bond	radicals formed	enthalpy of homolysis (kcal/mol)
C-N	[NH2] + [CH2]CNC(=O)C(N)F	86.6
C-C	[CH2]N + [CH2]NC(=O)C(N)F	76.5
C-N	[CH2]CN + [NH]C(=O)C(N)F	98.6
C-N	[NH]CCN + NC(F)[C]=O	98.3
C-C	NCCN[C]=O + N[CH]F	84.4
C-N	NCCNC(=O)[CH]F + [NH2]	87.1
C-F	N[CH]C(=O)NCCN + [F]	99.7
N-H	[NH]CCNC(=O)C(N)F + [H]	99.6
C-H	N[CH]CNC(=O)C(N)F + [H]	90.2
C-H	NC[CH]NC(=O)C(N)F + [H]	91.2
N-H	NCC[N]C(=O)C(N)F + [H]	107.5
C-H	NCCNC(=O)[C](N)F + [H]	87.4
N-H	[NH]C(F)C(=O)NCCN + [H]	100.3

C=COC(O)C=C

bond	radicals formed	enthalpy of homolysis (kcal/mol)
C-O	[CH]=C + C=CC([O])O	99.5
C-O	C=C[O] + C=C[CH]O	52.4
C-O	C=C[CH]OC=C + [OH]	84.3
C-C	C=CO[CH]O + [CH]=C	98.6
C-H	[CH]=COC(O)C=C + [H]	113.6
C-H	C=[C]OC(O)C=C + [H]	109.7
C-H	C=CO[C](O)C=C + [H]	84.2
O-H	C=COC([O])C=C + [H]	106.9
C-H	C=[C]C(O)OC=C + [H]	110.7
C-H	[CH]=CC(O)OC=C + [H]	111.7